Computed conformers (gas phase, atoms numbered as in the SMILES, hydrogens last, ±0.1 kcal/mol)

CC(=O)c1cc(CF)n[nH]1

conformer: shape | ΔE (kcal/mol)
1: C1-C2-C4-C5 1°; C5-C6-C7-F8 67° | 0.00
2: C1-C2-C4-C5 -179°; C5-C6-C7-F8 68° | 3.52

17
CC(=O)c1cc(CF)n[nH]1 conformer 1, 0.00 kcal/mol
C -2.0855 1.0611 1.6319
C -1.3348 1.5542 0.4291
O -1.5435 2.6366 -0.0850
C -0.2942 0.6748 -0.1278
C 0.1806 -0.5790 0.2067
C 1.1989 -0.8344 -0.7305
C 2.0607 -2.0358 -0.8674
F 1.2974 -3.1352 -1.2467
N 1.3425 0.1873 -1.5794
N 0.4352 1.0805 -1.1930
H -2.8435 1.7871 1.9060
H -1.3935 0.9175 2.4618
H -2.5484 0.0980 1.4195
H -0.1618 -1.2192 1.0000
H 2.8130 -1.8613 -1.6326
H 2.5400 -2.2934 0.0756
H 0.3369 1.9611 -1.6684

17
CC(=O)c1cc(CF)n[nH]1 conformer 2, 3.52 kcal/mol
C -1.6761 -0.7845 2.3704
C -0.4046 -1.1213 1.6337
O 0.3322 -2.0164 1.9881
C -0.0734 -0.3136 0.4454
C 0.9994 -0.3954 -0.4185
C 0.7868 0.6306 -1.3549
C 1.6129 1.0131 -2.5287
F 1.5594 0.0198 -3.4996
N -0.3364 1.3054 -1.0925
N -0.8359 0.7199 -0.0038
H -1.6322 0.2355 2.7548
H -2.5349 -0.8579 1.7020
H -1.8011 -1.4753 3.1972
H 1.8057 -1.1037 -0.3649
H 1.2279 1.9335 -2.9611
H 2.6595 1.1373 -2.2566
H -1.6893 1.0730 0.3889

CC(=O)c1cc(N)[nH]n1

1: C1-C2-C4-C5 178°; C5-C6-N7-H14 4° | 0.00
2: C1-C2-C4-C5 -5°; C5-C6-N7-H14 -117° | 4.54

16
CC(=O)c1cc(N)[nH]n1 conformer 1, 0.00 kcal/mol
C 1.8106 -2.1464 0.7595
C 0.4896 -1.8396 0.1113
O -0.2311 -2.7030 -0.3496
C 0.0770 -0.4219 0.0430
C -1.0992 0.0933 -0.5465
C -1.0098 1.4501 -0.3505
N -1.8641 2.5183 -0.6330
N 0.1538 1.6656 0.3145
N 0.8419 0.5381 0.5592
H 1.9584 -3.2214 0.7725
H 1.8344 -1.7428 1.7701
H 2.6135 -1.6603 0.2070
H -1.8731 -0.4589 -1.0467
H -2.7385 2.1961 -1.0158
H -1.4547 3.1912 -1.2645
H 0.4914 2.5415 0.6694

16
CC(=O)c1cc(N)[nH]n1 conformer 2, 4.54 kcal/mol
C 1.3415 -1.8897 -1.3612
C 1.5785 -0.4085 -1.1992
O 2.4953 0.1581 -1.7509
C 0.6218 0.3122 -0.3210
C -0.5385 -0.2047 0.3082
C -1.0633 0.8650 0.9961
N -2.1584 1.0163 1.8519
N -0.2293 1.9058 0.7613
N 0.7978 1.6025 -0.0463
H 0.3544 -2.0702 -1.7877
H 2.1038 -2.3030 -2.0131
H 1.3757 -2.3839 -0.3901
H -0.9437 -1.1990 0.2534
H -2.8576 1.6442 1.4826
H -2.5891 0.1291 2.0571
H -0.2888 2.8258 1.1588

CC(=O)c1cc(O)[nH]n1

1: C1-C2-C4-C5 -180°; C5-C6-O7-H14 -1° | 0.00
2: C1-C2-C4-C5 180°; C5-C6-O7-H14 -180° | 3.35
3: C1-C2-C4-C5 0°; C5-C6-O7-H14 2° | 4.79
4: C1-C2-C4-C5 0°; C5-C6-O7-H14 179° | 7.47

15
CC(=O)c1cc(O)[nH]n1 conformer 1, 0.00 kcal/mol
C 1.7636 -1.9907 -0.0652
C 0.3224 -1.6140 -0.2628
O -0.5289 -2.4184 -0.5866
C -0.0489 -0.1987 -0.0490
C -1.3425 0.3606 -0.1717
C -1.1446 1.6848 0.1232
O -1.9442 2.7664 0.1919
N 0.1685 1.8516 0.3916
N 0.8662 0.7047 0.2926
H 2.0697 -1.7650 0.9552
H 2.3969 -1.3972 -0.7225
H 1.8845 -3.0488 -0.2725
H -2.2528 -0.1469 -0.4314
H -2.8385 2.5039 -0.0339
H 0.6285 2.7078 0.6411

15
CC(=O)c1cc(O)[nH]n1 conformer 2, 3.35 kcal/mol
C -1.7212 0.4658 -1.9730
C -0.3134 0.0230 -1.6899
O 0.4714 -0.2739 -2.5681
C 0.1088 -0.0468 -0.2731
C 1.3759 -0.4431 0.2103
C 1.2515 -0.3347 1.5690
O 2.1676 -0.5883 2.5235
N -0.0097 0.0949 1.8277
N -0.7335 0.2798 0.7044
H -1.8891 1.4586 -1.5585
H -2.4269 -0.2036 -1.4835
H -1.8827 0.4695 -3.0459
H 2.2321 -0.7532 -0.3572
H 1.8017 -0.4325 3.3965
H -0.4325 0.2845 2.7178

15
CC(=O)c1cc(O)[nH]n1 conformer 3, 4.79 kcal/mol
C 0.2255 -1.3010 2.0815
C 1.0690 -0.2464 1.4093
O 2.1110 0.1428 1.8860
C 0.5451 0.2887 0.1256
C -0.6504 -0.0840 -0.5439
C -0.6532 0.7079 -1.6655
O -1.4860 0.8585 -2.7139
N 0.4602 1.4650 -1.6222
N 1.2148 1.2286 -0.5345
H 0.7081 -1.6097 3.0027
H -0.7677 -0.9070 2.2985
H 0.1018 -2.1614 1.4231
H -1.3866 -0.8112 -0.2535
H -2.2418 0.2805 -2.5958
H 0.7502 2.1488 -2.2973

15
CC(=O)c1cc(O)[nH]n1 conformer 4, 7.47 kcal/mol
C -0.0930 -2.1785 1.2893
C -0.9101 -1.5391 0.1953
O -1.8781 -2.0823 -0.2868
C -0.4563 -0.1982 -0.2602
C 0.6577 0.5423 0.2093
C 0.6250 1.6927 -0.5341
O 1.4619 2.7480 -0.4923
N -0.4401 1.5984 -1.3642
N -1.1213 0.4451 -1.2153
H -0.0775 -1.5386 2.1717
H -0.5248 -3.1417 1.5397
H 0.9383 -2.3094 0.9609
H 1.3754 0.2860 0.9656
H 1.2033 3.4110 -1.1355
H -0.7604 2.2644 -2.0434

CC(=O)c1cc([S@@](C)=O)n[nH]1

1: C1-C2-C4-C5 -1°; C5-C6-S7-C8 -120° | 0.00
2: C1-C2-C4-C5 -180°; C5-C6-S7-C8 -120° | 4.25

19
CC(=O)c1cc([S@@](C)=O)n[nH]1 conformer 1, 0.00 kcal/mol
C 2.3909 0.3370 2.2618
C 1.1590 -0.5179 2.2204
O 0.7617 -1.1644 3.1705
C 0.4097 -0.5609 0.9523
C 0.5773 0.0490 -0.2792
C -0.5044 -0.4266 -1.0340
S -0.8029 -0.0328 -2.7433
C -2.4029 0.7377 -2.4724
O 0.1625 1.0432 -3.0632
N -1.2786 -1.2669 -0.3469
N -0.7023 -1.3257 0.8535
H 2.8237 0.3004 3.2559
H 2.1402 1.3646 1.9998
H 3.1130 -0.0205 1.5277
H 1.3411 0.7323 -0.6025
H -2.7678 1.0578 -3.4451
H -2.2629 1.5901 -1.8115
H -3.0694 -0.0011 -2.0317
H -1.0876 -1.8951 1.5881

19
CC(=O)c1cc([S@@](C)=O)n[nH]1 conformer 2, 4.25 kcal/mol
C 2.2342 -1.6939 -2.0428
C 2.0746 -1.2581 -0.6083
O 2.8153 -1.6386 0.2718
C 0.9646 -0.3362 -0.2958
C 0.5812 0.2238 0.9093
C -0.5352 1.0020 0.5789
S -1.4442 2.0329 1.7116
C -3.0142 1.1848 1.4991
O -0.9289 1.6900 3.0548
N -0.8326 0.9519 -0.7202
N 0.0902 0.1303 -1.2276
H 3.0975 -2.3461 -2.1195
H 2.3738 -0.8294 -2.6931
H 1.3450 -2.2307 -2.3764
H 1.0342 0.0896 1.8739
H -3.3041 1.2566 0.4527
H -2.8884 0.1494 1.8069
H -3.7345 1.6922 2.1358
H 0.0715 -0.0707 -2.2112

CC(C)(C)c1cc(-c2cccs2)n[nH]1

1: C1-C2-C5-C6 0°; C6-C7-C8-C9 0° | 0.00
2: C1-C2-C5-C6 120°; C6-C7-C8-C9 179° | 0.39

CC(C)(C)c1cc([C@@H]2CO2)[nH]n1

1: C1-C2-C5-C6 132°; C6-C7-C8-C9 -120° | 0.00
2: C1-C2-C5-C6 16°; C6-C7-C8-C9 49° | 1.99